Conformers (calculated, isolated molecules, atoms numbered as in the SMILES, hydrogens last, from a machine-learned potential, ±0.4 kJ/mol):

**C/C(=C/c1ccccc1)C1CCC1**

{"conformer": "1", "shape": "C2-C3-C4-C5 -137°; C1-C2-C10-C11 -35°", "energy_above_the_lowest_kj_per_mol": 0.00}
{"conformer": "2", "shape": "C2-C3-C4-C5 -137°; C1-C2-C10-C11 -150°", "energy_above_the_lowest_kj_per_mol": 3.16}
{"conformer": "3", "shape": "C2-C3-C4-C5 -30°; C1-C2-C10-C11 26°", "energy_above_the_lowest_kj_per_mol": 12.20}
{"conformer": "4", "shape": "C2-C3-C4-C5 74°; C1-C2-C10-C11 -158°", "energy_above_the_lowest_kj_per_mol": 15.31}
{"conformer": "5", "shape": "C2-C3-C4-C5 95°; C1-C2-C10-C11 75°", "energy_above_the_lowest_kj_per_mol": 19.72}

**C/C(=C\c1ccccc1)C1CCC1**

{"conformer": "1", "shape": "C2-C3-C4-C5 41°; C1-C2-C10-C11 167°", "energy_above_the_lowest_kj_per_mol": 0.00}
{"conformer": "2", "shape": "C2-C3-C4-C5 -141°; C1-C2-C10-C11 178°", "energy_above_the_lowest_kj_per_mol": 5.51}
{"conformer": "3", "shape": "C2-C3-C4-C5 141°; C1-C2-C10-C11 -138°", "energy_above_the_lowest_kj_per_mol": 8.78}